# Enthalpies of homolysis (computed, isolated molecules, 298.15 K, ±0.6 kcal/mol)

## CS(=O)(=O)OCc1ccc(N)cc1

bond: radicals formed, enthalpy of homolysis (kcal/mol)
- C-H: CS(=O)(=O)OCc1c[c]c(N)cc1 + hydrogen atom ([H]), 113.5
- C-H: CS(=O)(=O)OCc1[c]cc(N)cc1 + hydrogen atom ([H]), 113.1
- C-C: [CH2]OS(C)(=O)=O + Nc1cc[c]cc1, 106.0
- C-N: CS(=O)(=O)OCc1cc[c]cc1 + amino radical ([NH2]), 105.3
- C-H: [CH2]S(=O)(=O)OCc1ccc(N)cc1 + hydrogen atom ([H]), 104.6
- N-H: CS(=O)(=O)OCc1ccc([NH])cc1 + hydrogen atom ([H]), 92.4
- C-H: CS(=O)(=O)O[CH]c1ccc(N)cc1 + hydrogen atom ([H]), 88.3
- O-S: C[S](=O)=O + Nc1ccc(C[O])cc1, 83.4
- C-S: methyl radical ([CH3]) + Nc1ccc(CO[S](=O)=O)cc1, 78.7
- C-O: CS([O])(=O)=O + [CH2]c1ccc(N)cc1, 76.6

## CS(=O)(=O)OCc1ccccc1

- C-H: CS(=O)(=O)OCc1[c]cccc1 + hydrogen atom ([H]), 113.2
- C-H: CS(=O)(=O)OCc1c[c]ccc1 + hydrogen atom ([H]), 113.1
- C-H: CS(=O)(=O)OCc1cc[c]cc1 + hydrogen atom ([H]), 113.0
- C-H: [CH2]S(=O)(=O)OCc1ccccc1 + hydrogen atom ([H]), 104.6
- C-C: [CH2]OS(C)(=O)=O + phenyl radical ([c]1ccccc1), 104.0
- C-H: CS(=O)(=O)O[CH]c1ccccc1 + hydrogen atom ([H]), 89.5
- O-S: C[S](=O)=O + [O]Cc1ccccc1, 82.5
- C-S: methyl radical ([CH3]) + O=[S](=O)OCc1ccccc1, 78.9
- C-O: CS([O])(=O)=O + benzyl radical ([CH2]c1ccccc1), 76.3

## CS(=O)(=O)OCc1ccncc1

- C-H: CS(=O)(=O)OCc1[c]cncc1 + hydrogen atom ([H]), 113.6
- C-H: CS(=O)(=O)OCc1c[c]ncc1 + hydrogen atom ([H]), 107.6
- C-H: [CH2]S(=O)(=O)OCc1ccncc1 + hydrogen atom ([H]), 105.3
- C-C: [CH2]OS(C)(=O)=O + [c]1ccncc1, 101.2
- C-H: CS(=O)(=O)O[CH]c1ccncc1 + hydrogen atom ([H]), 86.6
- O-S: C[S](=O)=O + [O]Cc1ccncc1, 80.2
- C-S: methyl radical ([CH3]) + O=[S](=O)OCc1ccncc1, 78.0
- C-O: CS([O])(=O)=O + [CH2]c1ccncc1, 74.5

## Cc1ccc(COS(C)(=O)=O)cc1

- C-H: Cc1c[c]c(COS(C)(=O)=O)cc1 + hydrogen atom ([H]), 113.8
- C-H: Cc1[c]cc(COS(C)(=O)=O)cc1 + hydrogen atom ([H]), 112.8
- C-C: Cc1cc[c]cc1 + [CH2]OS(C)(=O)=O, 104.6
- C-H: [CH2]S(=O)(=O)OCc1ccc(C)cc1 + hydrogen atom ([H]), 104.6
- C-C: methyl radical ([CH3]) + CS(=O)(=O)OCc1cc[c]cc1, 103.7
- C-H: [CH2]c1ccc(COS(C)(=O)=O)cc1 + hydrogen atom ([H]), 89.6
- C-H: Cc1ccc([CH]OS(C)(=O)=O)cc1 + hydrogen atom ([H]), 88.2
- O-S: Cc1ccc(C[O])cc1 + C[S](=O)=O, 82.8
- C-S: Cc1ccc(CO[S](=O)=O)cc1 + methyl radical ([CH3]), 78.8
- C-O: [CH2]c1ccc(C)cc1 + CS([O])(=O)=O, 76.4